# Computed conformers of C[Si](C)(C)c1cc(-c2cccs2)on1 (gas phase, atoms numbered as in the SMILES, hydrogens last, ±0.1 kcal/mol)

| conformer | shape | ΔE (kcal/mol) |
| --- | --- | --- |
| 1 | C1-Si2-C5-C6 -180°; C6-C7-C8-C9 -179° | 0.00 |
| 2 | C1-Si2-C5-C6 180°; C6-C7-C8-C9 1° | 0.40 |